Reaction enthalpies from bond strengths (computed, isolated molecules, 298.15 K, bond dissociation enthalpies in kJ/mol, from a machine-learned potential, ±2 kJ/mol)

COC(F)Cl + chlorine (ClCl) -> COC(F)(Cl)Cl + hydrogen chloride (Cl): ΔH -107.0 kJ/mol
  broken: C-H in COC(F)Cl 414.9, Cl-Cl in chlorine (ClCl) 242.0
  formed: C-Cl in COC(F)(Cl)Cl 332.8, H-Cl in hydrogen chloride (Cl) 431.1

C=CC(CC#N)CC(C=C)c1ccc(F)cc1 + ammonia (N) -> N#CN + C=CC(C)CC(C=C)c1ccc(F)cc1: ΔH 42.8 kJ/mol
  broken: C-C in C=CC(CC#N)CC(C=C)c1ccc(F)cc1 509.5, N-H in ammonia (N) 448.6
  formed: C-N in N#CN 489.3, C-H in C=CC(C)CC(C=C)c1ccc(F)cc1 426.0

C=Cc1cc(Br)cc(C=C)c1 + hydrogen chloride (Cl) -> C=Cc1cc(Br)cc(C=C)c1Cl + hydrogen ([H][H]): ΔH 70.3 kJ/mol
  broken: C-H in C=Cc1cc(Br)cc(C=C)c1 470.4, Cl-H in hydrogen chloride (Cl) 431.1
  formed: C-Cl in C=Cc1cc(Br)cc(C=C)c1Cl 395.8, H-H in hydrogen ([H][H]) 435.4